Computed enthalpies of isomers of C10H18O3Si (isolated molecules, 298.15 K, from a machine-learned potential, ±0.2 kcal/mol)

isomer	enthalpy above the lowest of these (kcal/mol)
C=C[C@@H](CC(=O)O)O/C=C/[Si](C)(C)C	0.0
C=C[C@@H](CC(=O)O)O/C=C\[Si](C)(C)C	0.3